## Deprotonation enthalpy by substituent, computed (isolated molecules, 298.15 K, ±0.02 eV)

substituent: molecule | product | deprotonation enthalpy (eV)
- nitro: O=C(CC(O)CCl)C[N+](=O)[O-] | O=C(CC([O-])CCl)C[N+](=O)[O-] | 14.911
- trifluoromethyl: O=C(CC(O)CCl)CC(F)(F)F | O=C(CC([O-])CCl)CC(F)(F)F | 15.073
- trifluoromethoxy: O=C(COC(F)(F)F)CC(O)CCl | O=C(COC(F)(F)F)CC([O-])CCl | 15.083
- 2-furyl: O=C(Cc1ccco1)CC(O)CCl | O=C(Cc1ccco1)CC([O-])CCl | 15.394
- benzyl: O=C(CCc1ccccc1)CC(O)CCl | O=C(CCc1ccccc1)CC([O-])CCl | 15.446
- H: CC(=O)CC(O)CCl | CC(=O)CC([O-])CCl | 15.450
- trimethylsilyl: C[Si](C)(C)CC(=O)CC(O)CCl | C[Si](C)(C)CC(=O)CC([O-])CCl | 15.508